## Computed isomers (gas phase, 298.15 K)

### C9H19NO (±0.2 kcal/mol)

{"isomer": "CO[C@H]1CCCC[C@@H]1N(C)C", "delta_h_relative_to_the_lowest_isomer_listed_kcal_per_mol": 0.0}
{"isomer": "CO[C@H]1CCCC[C@H]1N(C)C", "delta_h_relative_to_the_lowest_isomer_listed_kcal_per_mol": 0.9}

### C14H22N4O4 (±0.9 kcal/mol)

{"isomer": "CCOc1ncn(CO[C@H]2[C@H]3[C@@H](O)CC[C@]3(C(N)=O)[C@@H]2C)n1", "delta_h_relative_to_the_lowest_isomer_listed_kcal_per_mol": 0.0}
{"isomer": "CC1(O[C@H](CN)[C@@H](c2cn[nH]c2)[C@H](O)OC#N)CCOCC1", "delta_h_relative_to_the_lowest_isomer_listed_kcal_per_mol": 2.6}
{"isomer": "CC[C@H]1Cc2c(ncnc2[C@](CN)(CO)OC)[C@H]([N+](=O)[O-])C1", "delta_h_relative_to_the_lowest_isomer_listed_kcal_per_mol": 23.6}

### C6H9ClF2 (±0.4 kcal/mol)

{"isomer": "FC(F)[C@H]1CC[C@@H](Cl)C1", "delta_h_relative_to_the_lowest_isomer_listed_kcal_per_mol": 0.0}
{"isomer": "FC(F)[C@H](Cl)CC1CC1", "delta_h_relative_to_the_lowest_isomer_listed_kcal_per_mol": 24.9}

### C7H13NOS (±0.2 kcal/mol)

{"isomer": "NC[C@H]1CCC(=O)[C@@H](S)C1", "delta_h_relative_to_the_lowest_isomer_listed_kcal_per_mol": 0.0}
{"isomer": "NC[C@H]1CCC(=O)[C@H](S)C1", "delta_h_relative_to_the_lowest_isomer_listed_kcal_per_mol": 1.5}

### C9H9N5S (±0.2 kcal/mol)

{"isomer": "C(/CNc1cnsn1)=N\\c1ccccn1", "delta_h_relative_to_the_lowest_isomer_listed_kcal_per_mol": 0.0}
{"isomer": "C(/CNc1cnsn1)=N/c1ccccn1", "delta_h_relative_to_the_lowest_isomer_listed_kcal_per_mol": 3.4}

### C12H17NOSi (±0.7 kcal/mol)

{"isomer": "C[Si](C)(C)/C=C/c1cccc(C(N)=O)c1", "delta_h_relative_to_the_lowest_isomer_listed_kcal_per_mol": 0.0}
{"isomer": "C[Si](C)(C)[C@H]1C(=O)N[C@@H]1c1ccccc1", "delta_h_relative_to_the_lowest_isomer_listed_kcal_per_mol": 6.9}
{"isomer": "CC(C)(C)CO[SiH2]c1ccc(C#N)cc1", "delta_h_relative_to_the_lowest_isomer_listed_kcal_per_mol": 8.8}
{"isomer": "COc1cc(C)c(C#N)c([Si](C)(C)C)c1", "delta_h_relative_to_the_lowest_isomer_listed_kcal_per_mol": 13.1}
{"isomer": "C[Si](C)(C)[C@H](O)Cc1ccc(C#N)cc1", "delta_h_relative_to_the_lowest_isomer_listed_kcal_per_mol": 14.0}
{"isomer": "C[Si](C)(C)/C=N/C(=O)Cc1ccccc1", "delta_h_relative_to_the_lowest_isomer_listed_kcal_per_mol": 17.5}
{"isomer": "C[Si](C)(C)CC(=C=O)c1ccc(N)cc1", "delta_h_relative_to_the_lowest_isomer_listed_kcal_per_mol": 20.9}
{"isomer": "C[Si](C)(C)/C=C/[C@H](C=O)c1ccncc1", "delta_h_relative_to_the_lowest_isomer_listed_kcal_per_mol": 30.3}
{"isomer": "C[Si](C)(C)/C=C/C=N/Oc1ccccc1", "delta_h_relative_to_the_lowest_isomer_listed_kcal_per_mol": 58.4}

### C10H10ClN3 (±0.2 kcal/mol)

{"isomer": "N#C[C@]1(Cl)C[C@@H]1NCc1ccccn1", "delta_h_relative_to_the_lowest_isomer_listed_kcal_per_mol": 0.0}
{"isomer": "N#C[C@]1(Cl)C[C@H]1NCc1ccccn1", "delta_h_relative_to_the_lowest_isomer_listed_kcal_per_mol": 0.4}

### C4H6N2O5 (±0.2 kcal/mol)

{"isomer": "O=C(O)C/C(C[N+](=O)[O-])=N\\O", "delta_h_relative_to_the_lowest_isomer_listed_kcal_per_mol": 0.0}
{"isomer": "O=C(O)C/C(C[N+](=O)[O-])=N/O", "delta_h_relative_to_the_lowest_isomer_listed_kcal_per_mol": 0.8}